Conformers of CC(C)(C)/C=C\[C@@H](O)c1ccncc1 (calculated, gas phase, atoms numbered as in the SMILES, hydrogens last, from a machine-learned potential, ±0.1 kcal/mol):

conformer: shape, ΔE (kcal/mol)
- 1: C1-C2-C5-C6 -177°; C5-C6-C7-O8 113°; C6-C7-O8-H27 -49°; C6-C7-C9-C10 57°, 0.00
- 2: C1-C2-C5-C6 -6°; C5-C6-C7-O8 128°; C6-C7-O8-H27 -53°; C6-C7-C9-C10 60°, 0.59
- 3: C1-C2-C5-C6 121°; C5-C6-C7-O8 125°; C6-C7-O8-H27 -51°; C6-C7-C9-C10 56°, 0.63
- 4: C1-C2-C5-C6 -7°; C5-C6-C7-O8 126°; C6-C7-O8-H27 176°; C6-C7-C9-C10 92°, 1.50